# Calculated geometry (gas phase, Å, at the energy minimum)

31
C10H19NS
H 0.0051 1.3287 2.9080
C -1.3161 1.2941 0.5254
C -1.2772 -1.0794 -2.8389
H -2.1356 1.8553 0.0719
H 2.5664 1.8961 1.6978
H -2.0031 -1.3830 -3.5919
H -0.1433 -2.8944 -2.9052
H 0.1716 -0.5268 2.0878
H 0.3120 2.6896 0.2008
C 1.8227 0.1807 0.9166
H 2.7972 -0.3070 0.9194
H -1.7509 0.7552 1.3722
C -0.8113 0.2918 -0.5186
H -0.8730 3.1868 1.3822
H -0.5108 -0.4798 -3.3358
S -2.1748 -0.0221 -1.6829
C 0.6047 1.9193 2.2111
C -0.2959 2.3267 1.0349
C 0.7121 -0.8384 1.1958
H 1.6923 0.5998 -0.0886
H 0.7624 -2.7883 -0.6206
H 1.1723 -1.3359 -1.5146
H -0.0296 0.7731 -1.1132
C 0.3372 -1.8861 -1.0656
N 1.8578 1.2187 1.9419
H 0.8848 2.8206 2.7570
H -1.1456 -1.5741 0.4417
H -1.4453 -2.8952 -1.7196
C -0.2799 -1.0332 0.0448
C -0.6520 -2.2839 -2.1551
H 1.1459 -1.8088 1.4413
SMILES: C1CS[C@H]2CCCNCC[C@@H]2C1

31
C10H15N5O
H 2.7210 -1.7250 1.4606
H 1.9571 0.4654 2.2769
H 0.8537 2.4014 2.2279
H 3.7431 -0.9410 0.2306
C -0.5541 -1.3651 -0.2899
H -2.8246 -0.7373 -1.5971
C -3.0610 -1.2735 -0.6896
N 0.7380 1.8325 0.2299
C 1.8693 0.9219 0.1447
C -1.8998 -1.7042 0.1805
C 2.6263 0.5324 1.4241
O -1.6254 2.2178 -2.2332
H -0.3888 -1.4416 -1.3741
H 2.5638 1.2929 -0.6086
N 0.3759 1.4724 -2.1107
H -3.9504 -0.9381 -0.1805
H -0.4375 1.2263 1.8825
H 1.6871 -0.9096 -1.1685
H -0.6024 2.9200 1.3750
C 1.6152 -0.5902 -0.1254
N -1.2899 2.3407 -0.9036
H -3.3375 -3.3787 -0.0464
N -0.5684 1.6758 -2.9157
C 2.8189 -0.8686 0.8002
C 0.0985 2.1007 1.5083
H -2.2106 -3.1666 -1.4616
C -0.0601 1.8901 -0.8593
H 3.5047 1.1167 1.6860
H -2.0360 -1.6715 1.2508
N 0.3697 -0.9779 0.4933
C -2.6957 -2.7180 -0.6073
SMILES: CN(c1nnon1)[C@H]1CC[C@H]1/N=C/C1CC1

31
C10H15N5O
H 0.9982 -1.5393 -0.8858
H -0.1536 1.8217 1.4834
C -2.7458 0.2919 0.1559
N -4.4334 -0.5129 -0.8673
H -1.8301 -0.3544 2.8243
H 3.4216 0.3734 -1.2354
C -1.6039 2.3299 -0.4440
C 1.6409 -0.6844 -0.6308
C 0.3531 -0.3692 2.6620
H -2.5193 2.5657 -0.9749
H -0.3412 -1.1170 0.7358
N -2.8634 -0.9048 0.6769
H 4.5484 -1.6445 -2.1959
O -3.9614 -1.4303 0.0319
N -1.8453 1.2430 0.4978
H 1.6888 -1.1626 -3.2976
C 3.4751 -1.6816 -2.0975
H 0.4449 -1.3700 3.0733
H -0.8260 2.0715 -1.1660
C 2.8002 -0.4675 -1.5025
C 2.6503 -0.7956 -2.9707
H 3.0721 -2.6480 -1.8337
C -0.7599 0.9202 1.4011
C -1.0072 0.3536 2.8118
C 0.2059 -0.2533 1.1295
H -1.1223 1.0751 3.6158
H 3.1560 -0.1499 -3.6710
H -1.2845 3.2045 0.1171
N 1.3826 0.0649 0.3630
H 1.1809 0.2500 3.0030
N -3.7217 0.5199 -0.8095
SMILES: CN(c1nnon1)[C@H]1CC[C@@H]1/N=C/C1CC1

20
C6H10O3Si
H 1.0868 4.5090 0.5022
C 0.3829 1.8986 0.9519
H -1.1017 0.1746 -0.8141
O -0.6087 -3.5418 -2.2151
C -0.9499 -0.5942 -0.0564
H -1.0706 -2.7514 0.0967
O -0.0612 -1.4036 -2.5943
H -0.6568 1.9034 0.6378
C 1.0582 0.7416 0.8811
C -1.3071 -1.9584 -0.6086
H -2.3752 -2.0182 -0.8225
H 2.5615 3.2091 1.9072
H -0.1414 -3.6259 -3.0557
Si 1.1557 3.4790 1.5560
H -1.5928 -0.3446 0.7900
O 1.1837 -1.5453 0.4123
C -0.5809 -2.2346 -1.8964
H 0.4279 3.9757 2.7398
C 0.4914 -0.5464 0.4081
H 2.0983 0.6735 1.1802
SMILES: O=C(O)CCC(=O)/C=C/[SiH3]

20
C6H10O3Si
H 2.3248 2.1649 0.0994
H -2.0530 -1.0488 -0.8198
H 0.1091 -2.4191 -0.7258
Si 1.4951 2.6324 -1.0217
C -0.4425 0.2207 -0.3129
O 0.7420 0.0906 -0.5686
O 1.2442 -3.2021 1.3632
H -2.1234 1.6242 -0.0712
C -0.3360 2.6476 -0.6006
C -1.3239 -0.9651 -0.0097
H -1.1957 -3.1063 0.2260
H -0.8467 3.6047 -0.5833
H 1.7745 1.8996 -2.2672
C 0.3302 -2.2147 1.3685
C -0.5315 -2.2458 0.1360
H -1.8872 -0.7478 0.8990
C -1.0687 1.5613 -0.3132
H 1.8320 4.0557 -1.2622
H 1.7391 -3.1188 2.1879
O 0.2176 -1.4334 2.2763
SMILES: O=C(O)CCC(=O)/C=C\[SiH3]

28
C8H17NO2
C 1.2974 2.0720 0.4829
C -0.4514 0.3461 0.2558
H -2.9759 -1.9581 -0.0016
H -1.0160 1.2037 -0.1212
N 1.4201 0.5882 -1.3557
C -1.0967 -0.9277 -0.3257
H -0.5105 -0.6509 -2.4229
H -3.0591 -0.2179 0.2854
H -0.0147 -2.2943 0.9711
C -1.4038 -0.7786 -1.8173
C 1.6138 2.3921 1.8673
O 1.7747 -0.2412 0.8641
C -2.4318 -1.1034 0.4024
C -0.2536 -2.1790 -0.0853
H 1.6363 1.5930 2.5952
H -0.8082 -3.0594 -0.4146
H 1.4198 -0.3727 -1.6704
H 0.6903 -2.1537 -0.6275
H 1.4207 3.3894 2.2380
H -2.0423 0.0892 -1.9905
H -1.9341 -1.6628 -2.1745
H -0.5833 0.3295 1.3401
C 1.0306 0.6452 0.0378
O 2.6538 2.3210 0.8732
H 0.8695 2.8360 -0.1550
H 2.6593 0.1383 0.9294
H -2.2758 -1.2723 1.4687
H 2.3708 0.9282 -1.4492
SMILES: CC(C)(C)C[C@](N)(O)[C@H]1CO1